Distorted molecules: calculated positions (Å), displacements from the relaxed shape (Å), forces (eV/Å, ±0.009) and work on the way back, half of force times distance (eV); atoms in the order of the SMILES, hydrogens last

CS/C=N/O

Positions:
C1 0.418 -1.675 -0.217
S2 -0.817 -0.741 -1.324
C3 -0.608 0.951 -0.482
N4 0.097 0.988 0.704
O5 -0.215 2.271 1.180
H6 1.399 -1.274 -0.480
H7 0.437 -2.569 -0.905
H8 0.058 -1.821 0.453
H9 -1.405 1.685 -0.797
H10 0.485 2.237 1.964

Displacements:
C1 0.016 -0.022 0.200
S2 -0.046 -0.098 0.005
C3 0.083 0.126 -0.073
N4 0.036 0.037 0.091
O5 -0.129 0.025 0.028
H6 0.014 -0.084 -0.054
H7 0.003 0.043 0.023
H8 -0.011 -0.038 -0.154
H9 -0.079 0.051 -0.039
H10 -0.035 0.012 0.068

Forces:
C1 11.844 4.311 -28.924
S2 1.412 2.153 2.013
C3 0.377 -2.922 2.166
N4 -3.212 0.365 -5.342
O5 3.236 -0.058 3.828
H6 -0.330 0.370 1.431
H7 -0.121 0.231 1.190
H8 -12.133 -4.887 25.326
H9 1.363 -0.477 0.502
H10 -2.436 0.915 -2.192

Work:
C1 2.845
S2 0.133
C3 0.247
N4 0.294
O5 0.156
H6 0.056
H7 -0.018
H8 1.791
H9 0.076
H10 0.026

Sum of the work: 5.606 eV. Energy above the relaxed shape: 4.693 eV

C#CCCOC(=N)CC(F)F

Positions:
C1 1.275 -2.010 2.005
C2 0.173 -1.749 1.625
C3 -1.182 -1.425 1.138
C4 -1.289 -1.477 -0.400
O5 -0.285 -0.545 -0.940
C6 -0.568 0.751 -0.874
N7 -1.693 1.178 -0.492
C8 0.603 1.552 -1.356
C9 1.717 1.468 -0.287
F10 2.800 2.130 -0.774
F11 1.336 2.098 0.847
H12 2.214 -2.254 2.332
H13 -1.922 -2.153 1.514
H14 -1.483 -0.480 1.537
H15 -2.249 -1.163 -0.723
H16 -0.966 -2.397 -0.773
H17 -1.754 2.186 -0.549
H18 0.982 1.145 -2.283
H19 0.312 2.582 -1.481
H20 1.982 0.455 -0.056

Displacements:
C1 0.006 0.011 0.000
C2 0.019 0.013 -0.005
C3 0.003 0.012 -0.007
C4 -0.029 -0.038 -0.025
O5 0.011 0.002 -0.001
C6 0.023 -0.017 0.023
N7 0.024 -0.014 0.008
C8 -0.001 -0.008 -0.012
C9 0.009 -0.009 0.029
F10 -0.007 0.006 0.011
F11 0.013 -0.018 0.027
H12 -0.032 0.001 -0.018
H13 -0.020 0.014 -0.011
H14 0.005 -0.022 0.021
H15 0.008 -0.009 -0.021
H16 0.029 0.017 0.000
H17 -0.013 -0.018 -0.012
H18 -0.002 -0.002 -0.006
H19 -0.035 -0.025 0.006
H20 -0.004 -0.004 -0.002

Forces:
C1 -0.579 0.146 -0.230
C2 -1.514 0.203 -0.567
C3 -0.088 -1.279 -0.270
C4 1.615 2.356 1.437
O5 -0.341 -1.107 0.113
C6 -0.157 0.415 -0.619
N7 -0.521 -0.029 0.242
C8 0.409 -0.261 1.209
C9 -0.642 0.715 -1.247
F10 0.174 -0.066 0.168
F11 -0.065 -0.016 0.031
H12 1.566 -0.374 0.561
H13 0.409 0.106 0.056
H14 -0.171 0.697 -0.077
H15 -0.843 0.090 -0.327
H16 0.200 -1.419 -0.549
H17 0.135 0.039 0.040
H18 0.108 -0.082 -0.134
H19 0.062 0.343 -0.058
H20 0.246 -0.479 0.219

Work:
C1 0.001
C2 0.012
C3 0.007
C4 0.086
O5 0.003
C6 0.012
N7 0.005
C8 0.006
C9 0.024
F10 0.000
F11 0.000
H12 0.030
H13 0.004
H14 0.009
H15 0.000
H16 0.009
H17 0.001
H18 0.000
H19 0.006
H20 0.000

Sum of the work: 0.215 eV. Energy above the relaxed shape: 0.216 eV

COCCC(=O)N(C)CN(C)C

Positions:
C1 -2.768 4.452 -0.425
O2 -2.706 3.005 -0.371
C3 -1.400 2.536 0.053
C4 -1.514 1.012 -0.024
C5 -0.134 0.518 0.283
O6 0.915 1.126 0.462
N7 -0.036 -0.883 0.570
C8 -1.222 -1.876 0.391
C9 1.234 -1.435 0.885
N10 1.778 -2.351 -0.258
C11 2.303 -1.447 -1.324
C12 2.874 -3.091 0.301
H13 -2.110 4.775 -1.307
H14 -2.572 4.838 0.464
H15 -3.777 4.658 -0.790
H16 -0.696 2.862 -0.737
H17 -1.112 3.010 0.928
H18 -2.204 0.684 0.849
H19 -1.820 0.709 -0.874
H20 -0.844 -2.725 -0.157
H21 -1.522 -2.095 1.413
H22 -1.981 -1.385 -0.311
H23 0.990 -2.237 1.732
H24 1.876 -0.776 1.154
H25 3.018 -0.792 -0.862
H26 1.434 -0.799 -1.599
H27 2.626 -2.023 -1.970
H28 3.674 -2.529 0.746
H29 2.482 -3.841 1.036
H30 3.258 -3.696 -0.476

Displacements:
C1 -0.007 0.060 0.037
O2 0.014 0.016 -0.012
C3 0.027 -0.001 0.066
C4 -0.034 -0.017 -0.065
C5 -0.013 0.074 -0.082
O6 0.055 -0.040 -0.022
N7 0.013 0.026 0.058
C8 -0.049 -0.062 0.023
C9 0.034 0.088 -0.011
N10 0.014 -0.044 -0.068
C11 0.039 -0.008 -0.079
C12 0.042 0.059 -0.017
H13 -0.044 0.023 -0.081
H14 -0.065 -0.028 -0.027
H15 -0.003 -0.011 -0.050
H16 -0.003 -0.005 0.017
H17 0.009 0.061 -0.026
H18 0.011 -0.028 0.066
H19 0.009 0.056 0.049
H20 -0.022 -0.012 -0.022
H21 0.063 -0.005 0.071
H22 -0.021 -0.015 -0.080
H23 -0.020 -0.033 0.002
H24 0.005 -0.051 -0.074
H25 -0.064 0.001 0.033
H26 -0.029 0.001 0.011
H27 0.000 0.026 0.101
H28 0.022 0.038 -0.017
H29 0.042 -0.013 -0.038
H30 0.016 0.047 0.022

Forces:
C1 -0.559 -3.032 -5.997
O2 0.337 0.623 0.683
C3 -1.762 -0.175 -4.118
C4 2.167 3.227 8.450
C5 1.816 -3.826 1.666
O6 -1.107 1.212 -0.740
N7 -2.309 0.779 -1.598
C8 1.379 2.631 -0.958
C9 -4.835 -8.180 -1.242
N10 -0.733 2.352 1.345
C11 -4.969 4.923 7.253
C12 -1.140 -1.581 0.808
H13 -0.403 -0.001 1.608
H14 1.046 2.061 3.740
H15 0.044 0.148 0.498
H16 0.024 -0.108 0.393
H17 0.519 0.238 2.065
H18 1.003 0.258 -1.673
H19 -2.380 -1.930 -5.887
H20 0.204 -0.373 0.210
H21 -0.644 -0.259 -0.323
H22 0.823 -0.745 1.593
H23 0.907 1.684 -1.339
H24 4.103 4.338 1.777
H25 0.863 0.417 -0.183
H26 0.854 -0.649 -0.392
H27 3.211 -4.853 -6.746
H28 0.442 0.587 0.311
H29 0.315 0.812 -0.299
H30 0.781 -0.576 -0.905

Work:
C1 0.200
O2 -0.003
C3 0.160
C4 0.339
C5 0.222
O6 0.047
N7 0.051
C8 0.126
C9 0.435
N10 0.103
C11 0.403
C12 0.077
H13 0.056
H14 0.113
H15 0.013
H16 -0.004
H17 0.017
H18 0.053
H19 0.209
H20 0.002
H21 0.031
H22 0.067
H23 0.038
H24 0.166
H25 0.030
H26 0.015
H27 0.404
H28 -0.013
H29 -0.007
H30 0.017

Sum of the work: 3.369 eV. Energy above the relaxed shape: 3.170 eV

CP(C)C[C@H](N)[SiH3]

Positions:
C1 -0.286 0.767 2.248
P2 1.054 0.049 1.218
C3 2.152 1.515 1.105
C4 0.352 0.172 -0.536
C5 -0.740 -0.950 -0.718
N6 -0.013 -2.224 -0.807
Si7 -1.605 -0.669 -2.365
H8 -1.129 0.079 2.297
H9 0.081 0.914 3.263
H10 -0.632 1.724 1.853
H11 2.955 1.315 0.395
H12 1.605 2.403 0.784
H13 2.605 1.709 2.077
H14 -0.228 1.156 -0.531
H15 1.052 0.130 -1.194
H16 -1.498 -0.941 0.081
H17 0.539 -2.372 0.031
H18 -0.656 -3.001 -0.886
H19 -2.412 -1.857 -2.716
H20 -2.500 0.506 -2.269
H21 -0.599 -0.430 -3.416

Displacements:
C1 0.000 0.000 0.000
P2 0.000 0.000 0.000
C3 0.000 0.000 0.000
C4 0.096 -0.006 -0.090
C5 0.000 0.000 0.000
N6 0.000 0.000 0.000
Si7 0.000 0.000 0.000
H8 0.000 0.000 0.000
H9 0.000 0.000 0.000
H10 0.000 0.000 0.000
H11 0.000 0.000 0.000
H12 0.000 0.000 0.000
H13 0.000 0.000 0.000
H14 0.000 0.000 0.000
H15 0.000 0.000 0.000
H16 0.000 0.000 0.000
H17 0.000 0.000 0.000
H18 0.000 0.000 0.000
H19 0.000 0.000 0.000
H20 0.000 0.000 0.000
H21 0.000 0.000 0.000

Forces:
C1 -0.138 -0.008 -0.311
P2 0.318 -0.029 -0.607
C3 0.088 -0.004 0.164
C4 -6.790 0.849 5.895
C5 1.037 0.249 -0.570
N6 -0.126 -0.155 -0.001
Si7 -0.013 -0.027 0.006
H8 -0.004 0.008 0.011
H9 0.068 -0.027 -0.041
H10 -0.027 0.039 0.008
H11 -0.009 -0.005 0.007
H12 -0.006 0.000 -0.007
H13 0.017 0.036 -0.017
H14 1.000 -0.870 -0.356
H15 4.323 -0.296 -4.246
H16 0.282 0.295 0.101
H17 -0.020 0.007 -0.011
H18 0.019 -0.054 0.001
H19 -0.020 -0.004 -0.021
H20 0.004 -0.004 -0.002
H21 -0.002 0.000 -0.003

Work:
C1 0.000
P2 0.000
C3 0.000
C4 0.594
C5 0.000
N6 0.000
Si7 0.000
H8 0.000
H9 0.000
H10 0.000
H11 0.000
H12 0.000
H13 0.000
H14 0.000
H15 0.000
H16 0.000
H17 0.000
H18 0.000
H19 0.000
H20 0.000
H21 0.000

Sum of the work: 0.594 eV. Energy above the relaxed shape: 0.536 eV

COC/C=C/C=C\C=C/c1ccc(N)cc1

Positions:
C1 -1.106 5.143 2.011
O2 -2.347 4.741 2.635
C3 -2.989 3.825 2.175
C4 -2.100 2.518 2.516
C5 -1.807 1.621 1.481
C6 -1.112 0.527 1.564
C7 -0.416 -0.385 0.511
C8 -0.827 -0.166 -0.885
C9 -0.444 -1.049 -1.880
C10 0.718 -1.848 -1.903
C11 1.869 -1.843 -1.021
C12 2.805 -2.627 -0.880
C13 2.819 -3.811 -1.813
N14 3.774 -4.798 -1.749
C15 1.640 -3.880 -2.587
C16 0.534 -3.088 -2.588
H17 -0.661 6.064 2.451
H18 -0.371 4.329 2.041
H19 -1.378 5.370 1.025
H20 -3.187 3.776 1.107
H21 -3.837 3.567 2.711
H22 -1.848 2.205 3.484
H23 -2.034 1.904 0.345
H24 -0.682 0.296 2.609
H25 0.015 -1.231 0.786
H26 -1.604 0.417 -1.068
H27 -0.732 -0.708 -2.812
H28 1.975 -0.905 -0.309
H29 3.693 -2.678 -0.205
H30 4.636 -4.442 -1.285
H31 3.855 -5.362 -2.628
H32 1.699 -4.916 -3.291
H33 -0.143 -3.213 -3.295

Displacements:
C1 0.062 -0.079 -0.016
O2 -0.049 -0.117 -0.154
C3 -0.040 0.113 -0.092
C4 0.042 0.054 0.091
C5 -0.051 -0.069 0.081
C6 -0.133 0.049 -0.001
C7 0.151 -0.040 -0.065
C8 0.072 0.042 -0.058
C9 -0.068 -0.119 -0.039
C10 0.005 0.060 -0.125
C11 0.043 -0.079 -0.080
C12 -0.035 0.083 0.041
C13 0.040 0.025 -0.070
N14 0.007 0.022 -0.071
C15 -0.045 0.101 0.011
C16 -0.147 -0.061 0.031
H17 0.110 -0.069 -0.016
H18 0.029 -0.117 -0.002
H19 0.067 -0.047 0.040
H20 0.006 -0.089 -0.102
H21 0.044 -0.068 -0.115
H22 0.008 0.008 0.046
H23 0.000 -0.086 -0.050
H24 0.023 0.068 0.025
H25 -0.012 -0.025 -0.069
H26 0.079 -0.076 0.015
H27 0.083 0.083 0.010
H28 0.059 -0.023 0.014
H29 0.000 -0.108 0.064
H30 -0.023 0.051 0.062
H31 -0.009 0.004 -0.111
H32 0.075 -0.072 -0.043
H33 0.012 -0.059 -0.001

Forces:
C1 -0.304 -0.356 1.121
O2 5.536 10.877 4.531
C3 -0.685 -10.513 -2.890
C4 -1.557 -1.275 -4.538
C5 -3.082 6.123 -2.702
C6 7.363 -8.500 0.459
C7 -6.090 7.541 0.328
C8 3.713 -4.924 1.819
C9 0.611 3.659 2.102
C10 0.461 -3.922 0.876
C11 -7.210 10.056 1.440
C12 8.195 -9.836 -1.366
C13 -2.559 2.436 1.339
N14 0.810 0.137 -0.567
C15 2.904 -5.966 -2.041
C16 4.525 3.189 2.471
H17 -0.821 -0.850 0.188
H18 -0.244 0.139 -0.004
H19 0.026 0.258 -1.754
H20 -0.126 0.255 -0.529
H21 -2.235 0.426 0.968
H22 0.232 0.097 1.474
H23 -0.042 -0.098 2.538
H24 -0.947 0.065 -1.418
H25 2.138 -3.277 1.376
H26 -3.067 2.870 -0.777
H27 -1.245 -0.110 -2.109
H28 -0.642 -1.593 -1.553
H29 -1.104 0.998 -0.259
H30 -0.815 -0.924 -1.067
H31 0.326 0.890 1.494
H32 -0.635 2.780 1.672
H33 -3.429 -0.652 -2.621

Work:
C1 0.004
O2 1.121
C3 0.447
C4 0.274
C5 0.242
C6 0.698
C7 0.621
C8 0.022
C9 0.279
C10 0.171
C11 0.610
C12 0.580
C13 0.068
N14 -0.024
C15 0.378
C16 0.392
H17 0.017
H18 0.012
H19 0.040
H20 -0.015
H21 0.119
H22 -0.035
H23 0.059
H24 0.026
H25 0.019
H26 0.236
H27 0.067
H28 0.011
H29 0.062
H30 0.047
H31 0.083
H32 0.160
H33 0.000

Sum of the work: 6.792 eV. Energy above the relaxed shape: 6.723 eV